Tautomers, calculated (isolated molecules, 298.15 K, ±1 to 4 kJ/mol):

tautomer A	tautomer B	ΔH (A to B) (kJ/mol)	ΔG (A to B) (kJ/mol)
C=CC(NC=CCC)[N+](=O)[O-]	C=CC(NC=CCC)=[N+]([O-])O	32	31
C=CC(NC=CCC)[N+](=O)[O-]	C=CC(N=CCCC)=[N+]([O-])O	19	18
C=CC(NC=CCC)[N+](=O)[O-]	C=CC(N=CCCC)[N+](=O)[O-]	4	3
CNC(C)=O	C=C(O)NC	100	107
CNC(C)=O	CN=C(C)O	54	56
NCCNC(=O)NCC1CC1	NCCN=C(O)NCC1CC1	54	56
NCCNC(=O)NCC1CC1	NCCNC(O)=NCC1CC1	67	65
COC(=O)CC(N)=S	COC(=O)C=C(N)S	26	26
COC(=O)CC(N)=S	COC(O)=CC(N)=S	38	40
COC(=O)CC(N)=S	COC(O)=CC(=N)S	132	132
COC(=O)CC(N)=S	COC(=O)CC(=N)S	44	43
CC(C)(C)N1CC(S(C)(=O)=O)CC1=O	CC(C)(C)N1CC(S(C)(=O)=O)C=C1O	103	102
C#CCNC(=O)c1cccc(C(C)C)c1	C#CCN=C(O)c1cccc(C(C)C)c1	53	56
C#Cc1cn[nH]c1SCB(O)O	C#Cc1c[nH]nc1SCB(O)O	18	18
CN(C)C1CCC(=O)C(S(C)(=O)=O)C1	CN(C)C1CCC(O)=C(S(C)(=O)=O)C1	8	9
CN(C)C1CCC(=O)C(S(C)(=O)=O)C1	CN(C)C1CC=C(O)C(S(C)(=O)=O)C1	29	29
O=C(CC1Cc2ncncc2N1)c1cccnc1	OC(=CC1Cc2ncncc2N1)c1cccnc1	39	40
O=C(O)C1CCC(CCl)CC1	OC(O)=C1CCC(CCl)CC1	107	105
O=S(=O)(c1ccc2ccccc2c1)C1CSN(C=NO)C1	O=NCN1CC(S(=O)(=O)c2ccc3ccccc3c2)CS1	94	91
COC(=O)CC(=S)OCc1ccc(C#N)cc1	COC(O)=CC(=S)OCc1ccc(C#N)cc1	32	37
COC(=O)CC(=S)OCc1ccc(C#N)cc1	COC(=O)C=C(S)OCc1ccc(C#N)cc1	29	32